**Calculated enthalpies of isomers of C13H14O (isolated molecules, 298.15 K, machine-learned potential, ±0.2 kcal/mol)**

| isomer | ΔH relative to the lowest isomer listed (kcal/mol) |
| --- | --- |
| C#C[C@H]1C[C@@H](Cc2ccccc2)CO1 | 0.0 |
| C#C[C@H]1C[C@H](Cc2ccccc2)CO1 | 0.0 |